**Computed bonds broken and formed (isolated molecules, 298.15 K, bond dissociation enthalpies in kcal/mol, machine-learned potential, ±0.6 kcal/mol)**

CC(=O)OCC=Cc1ccccc1 + Br (hydrogen bromide) -> CC(=O)OCC=Cc1cccc(Br)c1 + [H][H] (hydrogen); broken C-H in CC(=O)OCC=Cc1ccccc1 112.6, Br-H in Br (hydrogen bromide) 87.2; formed C-Br in CC(=O)OCC=Cc1cccc(Br)c1 82.0, H-H in [H][H] (hydrogen) 104.1; ΔH 199.8 - 186.1 = 13.7 kcal/mol

CC(C)(C)C=CCC(C)(C)C + ClCl (chlorine) -> CC(C)(C)CCl + CC(C)(C)C=CCl; broken C-C in CC(C)(C)C=CCC(C)(C)C 101.0, Cl-Cl in ClCl (chlorine) 57.8; formed C-Cl in CC(C)(C)CCl 86.1, C-Cl in CC(C)(C)C=CCl 94.7; ΔH 158.8 - 180.8 = -22.0 kcal/mol